Tautomeric equilibria (computed, gas phase, 298.15 K, machine-learned potential, ±2 kJ/mol):

tautomer A: tautomer B, ΔH (A to B) (kJ/mol), ΔG (A to B) (kJ/mol), B at equilibrium (%)
O=C(O)c1ccc2c(c1)OC(=S)C2: O=C(O)c1ccc2cc(S)oc2c1, -4.8, -6.8, 94
O=C(O)C1C=CC2=CC(=S)OC2=C1: O=C(O)c1ccc2cc(S)oc2c1, -97.3, -98.3, >99
OC(O)=c1ccc2c(c1)OC(=S)C=2: O=C(O)c1ccc2cc(S)oc2c1, -127.8, -128.6, >99
O=C1C=Cc2cc([N+](=O)[O-])oc2C1: O=[N+]([O-])c1cc2ccc(O)cc2o1, -59.6, -56.8, >99
O=C1Cc2ccc([N+](=O)[O-])cc2O1: O=[N+]([O-])c1ccc2cc(O)oc2c1, 47.6, 47.7, <1
OCc1ccc2c(c1)OC(=S)C2: OCc1ccc2cc(S)oc2c1, -1.7, -3.6, 81
O=C1Cc2ccc(C3CC3)cc2O1: Oc1cc2ccc(C3CC3)cc2o1, 60.6, 60.5, <1
O=C1Cc2ccc(Cl)cc2O1: Oc1cc2ccc(Cl)cc2o1, 56.1, 55.8, <1
O=C1Cc2ccc(F)cc2O1: Oc1cc2ccc(F)cc2o1, 58.6, 57.8, <1
O=C1CC2=C(CC(=S)C=C2)O1: Oc1cc2ccc(S)cc2o1, -43.8, -46.3, >99
O=C1Cc2ccc(S)cc2O1: Oc1cc2ccc(S)cc2o1, 58.2, 56.5, <1
Oc1cc2c(o1)CC(=S)C=C2: Oc1cc2ccc(S)cc2o1, -96.2, -96.9, >99